Computed geometry of CC(=O)O[C@H]1CCCC[C@@H]1c1ccccc1, C14H18O2 (isolated molecules, Å, at the energy minimum)

Rotational constants (GHz): 0.633, 0.447, 0.307

34
C14H18O2
C -1.8710 2.8766 1.8223
C -0.6024 2.4445 1.1491
O 0.1888 3.1783 0.6131
O -0.4604 1.1092 1.2216
C 0.7179 0.5541 0.6057
C 1.8637 0.5559 1.6009
C 3.0899 -0.1324 1.0108
C 2.7474 -1.5500 0.5683
C 1.5943 -1.5391 -0.4281
C 0.3511 -0.8515 0.1495
C -0.7958 -0.8478 -0.8304
C -1.9705 -1.5412 -0.5471
C -3.0272 -1.5604 -1.4522
C -2.9228 -0.8786 -2.6584
C -1.7566 -0.1785 -2.9512
C -0.7029 -0.1654 -2.0452
H -2.7173 2.3702 1.3629
H -1.8420 2.5875 2.8709
H -1.9806 3.9512 1.7336
H 0.9766 1.1759 -0.2529
H 1.5375 0.0262 2.5005
H 2.0876 1.5851 1.8819
H 3.4454 0.4391 0.1486
H 3.8999 -0.1407 1.7404
H 2.4628 -2.1416 1.4434
H 3.6184 -2.0350 0.1261
H 1.9039 -1.0103 -1.3345
H 1.3288 -2.5525 -0.7319
H 0.0347 -1.4070 1.0387
H -2.0582 -2.0687 0.3942
H -3.9302 -2.1048 -1.2130
H -3.7415 -0.8903 -3.3637
H -1.6670 0.3582 -3.8854
H 0.1976 0.3839 -2.2886